Calculated positions (Å), relaxed molecules. Atoms in the order of the SMILES, hydrogens last

Positions:
N1 -1.122 -1.818 0.377
C2 -0.149 -2.219 -0.650
C3 0.601 -1.027 -1.221
C4 1.626 -0.340 -0.310
O5 2.567 -1.274 0.188
C6 1.068 0.456 0.880
O7 0.640 -0.398 1.916
C8 -0.015 1.400 0.475
C9 -1.262 1.642 0.950
C10 -1.818 2.665 0.111
C11 -0.866 2.961 -0.804
O12 0.245 2.199 -0.599
H13 -1.627 -2.626 0.718
H14 -1.805 -1.186 -0.021
H15 -0.627 -2.751 -1.476
H16 0.563 -2.904 -0.190
H17 1.158 -1.386 -2.088
H18 -0.107 -0.282 -1.593
H19 2.177 0.367 -0.934
H20 2.261 -1.505 1.072
H21 1.907 1.024 1.289
H22 -0.100 -0.932 1.547
H23 -1.711 1.162 1.800
H24 -2.792 3.117 0.185
H25 -0.817 3.654 -1.623

SMILES: NCC[C@H](O)[C@H](O)c1ccco1


Positions:
C1 0.661 4.209 -1.532
C2 0.995 2.949 -1.264
C3 0.464 2.187 -0.088
S4 1.860 1.998 1.099
C5 1.018 1.092 2.354
C6 1.295 -0.170 2.696
C7 2.276 -1.078 2.028
O8 1.627 -2.254 1.561
C9 -0.101 0.842 -0.462
C10 0.688 -0.128 -1.089
C11 0.171 -1.372 -1.404
C12 -1.158 -1.681 -1.091
O13 -1.566 -2.929 -1.432
C14 -2.890 -3.286 -1.081
C15 -1.956 -0.729 -0.467
C16 -1.417 0.522 -0.161
H17 1.064 4.726 -2.391
H18 -0.022 4.756 -0.895
H19 1.686 2.420 -1.909
H20 -0.307 2.779 0.406
H21 0.241 1.635 2.881
H22 0.727 -0.615 3.506
H23 2.788 -0.556 1.219
H24 3.024 -1.419 2.743
H25 1.033 -1.988 0.853
H26 1.725 0.086 -1.312
H27 0.776 -2.125 -1.889
H28 -3.038 -3.234 -0.002
H29 -3.617 -2.644 -1.580
H30 -3.022 -4.310 -1.416
H31 -2.982 -0.941 -0.209
H32 -2.044 1.255 0.330

SMILES: C=C[C@H](S/C=C\CO)c1ccc(OC)cc1